# Computed conformers of CCO[C@@]1(C(F)(F)F)N[C@@H](OC)[C@@H](Br)N1P(C)C (gas phase, atoms numbered as in the SMILES, hydrogens last, ±0.4 kJ/mol)

{"conformer": "1", "shape": "C1-C2-O3-C4 177°; C2-O3-C4-C5 -179°; O3-C4-C5-F6 -177°; N9-C10-O11-C12 -172°; C13-N15-P16-C17 -62°", "energy_above_the_lowest_kj_per_mol": 0.0}
{"conformer": "2", "shape": "C1-C2-O3-C4 176°; C2-O3-C4-C5 -180°; O3-C4-C5-F6 -177°; N9-C10-O11-C12 -72°; C13-N15-P16-C17 39°", "energy_above_the_lowest_kj_per_mol": 4.5}
{"conformer": "3", "shape": "C1-C2-O3-C4 176°; C2-O3-C4-C5 179°; O3-C4-C5-F6 -56°; N9-C10-O11-C12 21°; C13-N15-P16-C17 39°", "energy_above_the_lowest_kj_per_mol": 9.2}
{"conformer": "4", "shape": "C1-C2-O3-C4 103°; C2-O3-C4-C5 -169°; O3-C4-C5-F6 71°; N9-C10-O11-C12 -172°; C13-N15-P16-C17 143°", "energy_above_the_lowest_kj_per_mol": 9.3}
{"conformer": "5", "shape": "C1-C2-O3-C4 -169°; C2-O3-C4-C5 -164°; O3-C4-C5-F6 -51°; N9-C10-O11-C12 -172°; C13-N15-P16-C17 -148°", "energy_above_the_lowest_kj_per_mol": 10.1}